## Acidities, computed (gas phase, 298.15 K, ±1.9 kJ/mol)

### Oc1ccc(Cl)cn1

ion formed	atom	deprotonation enthalpy (kJ/mol)
[O-]c1ccc(Cl)cn1	O	1430.2

### Oc1ccc(Cl)nc1

ion formed	atom	deprotonation enthalpy (kJ/mol)
[O-]c1ccc(Cl)nc1	O	1408.8

### Oc1ccc(O)nc1

ion formed	atom	deprotonation enthalpy (kJ/mol)
[O-]c1ccc(O)nc1	O	1445.6
[O-]c1ccc(O)cn1	O	1465.0

### Oc1ccc(S)nc1

ion formed	atom	deprotonation enthalpy (kJ/mol)
Oc1ccc([S-])nc1	S	1426.8

### Sc1ccc(-c2ccccc2)cn1

ion formed	atom	deprotonation enthalpy (kJ/mol)
[S-]c1ccc(-c2ccccc2)cn1	S	1408.1

### Sc1ccc(C2CC2)cn1

ion formed	atom	deprotonation enthalpy (kJ/mol)
[S-]c1ccc(C2CC2)cn1	S	1425.7